Computed reaction enthalpies from bond strengths (isolated molecules, 298.15 K, bond dissociation enthalpies in kcal/mol, from a machine-learned potential, ±0.5 kcal/mol):

C1CC2CCSC2O1 + N → NC1COC2SCCC12 + [H][H]; broken C-H in C1CC2CCSC2O1 97.0, N-H in N 107.2; formed C-N in NC1COC2SCCC12 84.0, H-H in [H][H] 104.1; ΔH 204.2 - 188.1 = 16.1 kcal/mol